## Bonds broken and formed (calculated, gas phase, 298.15 K, bond dissociation enthalpies in kJ/mol, ±2 kJ/mol)

N#CC1C=CCC=C1 + hydrogen sulfide, S -> N#CC1C=CC(S)C=C1 + hydrogen, [H][H]; broken C-H in N#CC1C=CCC=C1 322, S-H in hydrogen sulfide, S 380; formed C-S in N#CC1C=CC(S)C=C1 216, H-H in hydrogen, [H][H] 435; ΔH 702 - 651 = 51 kJ/mol

N#CCC1C=CCC=C1 + bromine, BrBr -> N#CCBr + BrC1C=CCC=C1; broken C-C in N#CCC1C=CCC=C1 247, Br-Br in bromine, BrBr 192; formed C-Br in N#CCBr 243, C-Br in BrC1C=CCC=C1 201; ΔH 439 - 444 = -5 kJ/mol